## Electron affinities of radicals, calculated (isolated molecules, 298.15 K, ±3 kJ/mol)

radical	anion	electron affinity (kJ/mol)
COC(=O)[CH]OC(=O)C[Si](C)(C)c1cccnn1	COC(=O)[CH-]OC(=O)C[Si](C)(C)c1cccnn1	208
COC(=O)[CH]OCOc1cnsc1C(N)(C(F)(F)F)S(N)(=O)=O	COC(=O)[CH-]OCOc1cnsc1C(N)(C(F)(F)F)S(N)(=O)=O	247
COC(=O)COC(=O)[CH][Si](C)(C)c1cccnn1	COC(=O)COC(=O)[CH-][Si](C)(C)c1cccnn1	256
COC(=O)COCOc1cnsc1C(N)(C(F)(F)F)S([NH])(=O)=O	COC(=O)COCOc1cnsc1C(N)(C(F)(F)F)S([NH-])(=O)=O	398